**Calculated reaction enthalpies from bond strengths (isolated molecules, 298.15 K, bond dissociation enthalpies in kJ/mol, machine-learned potential, ±2 kJ/mol)**

NCNC(=O)c1cccc(CN)c1 + water, O -> NCc1cccc(C(=O)O)c1 + NCN; broken C-N in NCNC(=O)c1cccc(CN)c1 403, O-H in water, O 496; formed C-O in NCc1cccc(C(=O)O)c1 458, N-H in NCN 418; ΔH 899 - 876 = 23 kJ/mol